# Conformers, calculated (gas phase, atoms numbered as in the SMILES, hydrogens last, ±0.1 kcal/mol)

## CC(=O)c1cccc2nc(Sc3ccc(S(C)(=O)=O)nc3)nnc12

conformer: shape | ΔE (kcal/mol)
- 1: C1-C2-C4-C5 150°; N9-C10-S11-C12 3°; C10-S11-C12-C13 98°; C14-C15-S16-C17 134° | 0.00
- 2: C1-C2-C4-C5 147°; N9-C10-S11-C12 -1°; C10-S11-C12-C13 -115°; C14-C15-S16-C17 -136° | 0.02
- 3: C1-C2-C4-C5 151°; N9-C10-S11-C12 1°; C10-S11-C12-C13 -93°; C14-C15-S16-C17 -132° | 0.03
- 4: C1-C2-C4-C5 -149°; N9-C10-S11-C12 0°; C10-S11-C12-C13 -116°; C14-C15-S16-C17 -135° | 0.05
- 5: C1-C2-C4-C5 -150°; N9-C10-S11-C12 178°; C10-S11-C12-C13 -96°; C14-C15-S16-C17 -136° | 1.31

## C=CC[C@](N)(O)C#N

- 1: C1-C2-C3-C4 -107°; C2-C3-C4-N5 -180°; C3-C4-N5-H14 -63°; C3-C4-O6-H16 -44° | 0.00
- 2: C1-C2-C3-C4 -112°; C2-C3-C4-N5 62°; C3-C4-N5-H14 -59°; C3-C4-O6-H16 -175° | 0.94
- 3: C1-C2-C3-C4 115°; C2-C3-C4-N5 -62°; C3-C4-N5-H14 -46°; C3-C4-O6-H16 168° | 1.11
- 4: C1-C2-C3-C4 -114°; C2-C3-C4-N5 61°; C3-C4-N5-H14 -54°; C3-C4-O6-H16 -66° | 1.25
- 5: C1-C2-C3-C4 100°; C2-C3-C4-N5 174°; C3-C4-N5-H14 -62°; C3-C4-O6-H16 -63° | 1.57

## CCc1ncccc1C(C)=O

- 1: C1-C2-C3-N4 86°; C7-C8-C9-C10 23° | 0.00
- 2: C1-C2-C3-N4 -9°; C7-C8-C9-C10 16° | 0.85
- 3: C1-C2-C3-N4 -21°; C7-C8-C9-C10 -142° | 2.13

## CN(c1cccc(C=O)c1)c1cnccn1

- 1: C1-N2-C3-C4 -138°; C6-C7-C8-O9 180°; C1-N2-C11-C12 -162° | 0.00
- 2: C1-N2-C3-C4 -64°; C6-C7-C8-O9 179°; C1-N2-C11-C12 175° | 0.20
- 3: C1-N2-C3-C4 139°; C6-C7-C8-O9 -180°; C1-N2-C11-C12 -8° | 1.03
- 4: C1-N2-C3-C4 -40°; C6-C7-C8-O9 0°; C1-N2-C11-C12 -6° | 1.41